## Isomers of C6H11NO4S (calculated, gas phase, 298.15 K, machine-learned potential, ±0.02 eV)

isomer,enthalpy above the lowest of these (eV)
CC(=O)CNC(=O)CS(C)(=O)=O,0.218
COCCC(=O)/N=C/S(C)(=O)=O,2.052
CC(=O)CC(=O)NCS(C)(=O)=O,0.306
COC(=O)CNC(=O)C[S@](C)=O,0.483
C[S@](=O)CC(=O)NCCC(=O)O,0.000
CS(=O)(=O)/C=N\C(=O)CCCO,1.557